Calculated positions (Å), displacements from the relaxed shape (Å), forces (eV/Å, ±0.009) and work on the way back, half of force times distance (eV), distorted molecules. Atoms in the order of the SMILES, hydrogens last

**O=[N+]([O-])/C=C/[C@H]1C[C@@H]1[N+](=O)[O-]**

O1: at (0.234, -2.011, 3.057); moved by (0.000, 0.000, 0.000); force (-0.038, 0.007, -0.008); work (0.000)
N2: at (-0.904, -1.810, 2.657); moved by (0.000, 0.000, 0.000); force (0.062, 0.008, 0.025); work (0.000)
O3: at (-1.921, -2.270, 3.159); moved by (0.000, 0.000, 0.000); force (-0.013, -0.005, -0.008); work (0.000)
C4: at (-1.102, -0.962, 1.492); moved by (0.000, 0.000, 0.000); force (-0.044, 0.018, -0.023); work (0.000)
C5: at (-0.061, -0.395, 0.893); moved by (0.000, 0.000, 0.000); force (0.073, -0.108, -0.147); work (0.000)
C6: at (-0.194, 0.482, -0.275); moved by (0.000, 0.000, 0.000); force (-1.366, 0.186, 0.476); work (0.000)
C7: at (0.760, 1.632, -0.453); moved by (0.000, 0.000, 0.000); force (-0.447, 1.580, 0.430); work (0.000)
C8: at (0.816, 0.494, -1.327); moved by (-0.083, 0.069, -0.010); force (5.013, -4.388, -0.088); work (0.359)
N9: at (0.467, 0.539, -2.712); moved by (0.000, 0.000, 0.000); force (-0.802, 0.565, -0.683); work (0.000)
O10: at (-0.465, 1.288, -2.963); moved by (0.000, 0.000, 0.000); force (-0.349, 0.214, -0.490); work (0.000)
O11: at (1.076, -0.134, -3.528); moved by (0.000, 0.000, 0.000); force (0.051, 0.029, 0.381); work (0.000)
H12: at (-2.140, -0.869, 1.218); moved by (0.000, 0.000, 0.000); force (0.019, -0.002, 0.009); work (0.000)
H13: at (0.924, -0.587, 1.297); moved by (0.000, 0.000, 0.000); force (0.033, 0.003, -0.005); work (0.000)
H14: at (-1.185, 0.636, -0.676); moved by (0.000, 0.000, 0.000); force (-0.134, 0.137, 0.231); work (0.000)
H15: at (1.527, 1.779, 0.291); moved by (0.000, 0.000, 0.000); force (0.108, -0.079, -0.150); work (0.000)
H16: at (0.359, 2.515, -0.924); moved by (0.000, 0.000, 0.000); force (-0.138, 0.154, 0.244); work (0.000)
H17: at (1.725, -0.256, -1.216); moved by (0.000, 0.000, 0.000); force (-2.025, 1.681, -0.193); work (0.000)

Sum of the work: 0.359 eV. Energy above the relaxed shape: 0.373 eV

**C=C[C@H](CN)O/C=C/c1ccco1**

C1: at (2.000, 1.509, 0.754); moved by (0.001, -0.030, -0.006); force (-1.497, 0.480, 1.891); work (0.014)
C2: at (1.657, 1.602, -0.515); moved by (-0.022, 0.084, 0.016); force (-0.410, -0.661, -0.595); work (0.028)
C3: at (0.285, 1.565, -1.096); moved by (0.004, 0.035, -0.022); force (-1.002, 0.069, 0.233); work (0.003)
C4: at (-0.079, 2.949, -1.795); moved by (-0.028, 0.069, -0.074); force (1.019, -2.299, 3.543); work (0.225)
N5: at (-0.068, 4.046, -0.882); moved by (-0.008, 0.029, -0.060); force (0.805, 0.990, 4.662); work (0.129)
O6: at (-0.729, 1.356, -0.006); moved by (-0.025, 0.029, 0.062); force (1.419, -1.177, -1.909); work (0.094)
C7: at (-0.922, 0.034, 0.344); moved by (0.007, -0.028, -0.013); force (-0.177, 0.558, 0.276); work (0.010)
C8: at (-0.268, -1.097, 0.042); moved by (-0.014, -0.051, 0.020); force (2.413, 1.680, -2.007); work (0.080)
C9: at (-0.590, -2.401, 0.499); moved by (0.016, -0.050, -0.031); force (-2.107, 3.734, 1.125); work (0.128)
C10: at (-0.103, -3.572, 0.345); moved by (-0.047, 0.009, 0.015); force (5.517, -4.827, -3.969); work (0.181)
C11: at (-0.839, -4.512, 1.080); moved by (-0.008, -0.009, -0.024); force (-1.007, 0.547, 1.518); work (0.017)
C12: at (-1.766, -3.781, 1.791); moved by (0.022, -0.014, 0.077); force (0.988, 0.259, -2.015); work (0.069)
O13: at (-1.624, -2.462, 1.346); moved by (0.046, -0.010, -0.031); force (-1.900, -0.543, 2.020); work (0.072)
H14: at (1.156, 1.517, 1.537); moved by (-0.079, 0.000, 0.014); force (1.710, -0.183, -1.109); work (0.075)
H15: at (3.047, 1.527, 1.037); moved by (0.016, -0.035, -0.040); force (-0.271, -0.066, 0.183); work (0.005)
H16: at (2.428, 1.588, -1.246); moved by (-0.033, 0.056, 0.039); force (0.637, 0.157, -0.659); work (0.019)
H17: at (0.222, 0.755, -1.904); moved by (0.046, 0.005, -0.068); force (-0.165, 0.823, 1.283); work (0.045)
H18: at (0.693, 3.029, -2.489); moved by (0.021, -0.032, 0.029); force (0.784, 0.607, -1.722); work (0.026)
H19: at (-1.044, 2.771, -2.138); moved by (-0.011, -0.025, 0.046); force (-1.541, 0.208, -1.232); work (0.022)
H20: at (-0.745, 3.865, -0.024); moved by (-0.005, 0.006, 0.065); force (1.428, 0.248, -2.602); work (0.087)
H21: at (0.883, 4.112, -0.284); moved by (0.045, 0.005, 0.080); force (-2.461, -0.391, -2.205); work (0.145)
H22: at (-1.739, 0.003, 1.020); moved by (0.026, -0.026, -0.019); force (-0.695, -0.137, 0.464); work (0.012)
H23: at (0.663, -1.018, -0.599); moved by (0.058, -0.004, 0.032); force (-1.270, -0.235, 0.758); work (0.024)
H24: at (0.824, -3.823, -0.385); moved by (0.029, -0.025, -0.094); force (-2.418, 0.608, 1.969); work (0.135)
H25: at (-0.656, -5.547, 1.151); moved by (0.036, 0.019, -0.041); force (0.080, -0.853, 0.047); work (0.008)
H26: at (-2.612, -4.064, 2.395); moved by (-0.020, -0.057, 0.011); force (0.119, 0.405, 0.054); work (0.012)

Sum of the work: 1.665 eV. Energy above the relaxed shape: 1.742 eV

**CO[C@](O)(CC(F)F)c1ccc(C)cc1**

C1: at (2.625, -0.857, -0.682); moved by (0.021, 0.005, -0.094); force (-2.366, -3.594, 6.034); work (0.317)
O2: at (2.167, -0.194, 0.534); moved by (-0.007, -0.046, -0.030); force (-0.137, 1.221, -0.646); work (0.018)
C3: at (1.162, 0.814, 0.284); moved by (0.025, 0.030, -0.036); force (-1.079, -1.405, 2.305); work (0.076)
O4: at (1.537, 1.784, -0.572); moved by (0.016, 0.052, 0.066); force (0.099, 0.202, -1.749); work (0.052)
C5: at (0.874, 1.440, 1.664); moved by (0.003, 0.012, -0.019); force (-0.617, -0.695, 1.015); work (0.015)
C6: at (2.075, 1.906, 2.390); moved by (-0.040, -0.025, 0.025); force (1.586, -0.753, 0.334); work (0.018)
F7: at (2.737, 2.809, 1.638); moved by (0.011, -0.083, 0.042); force (0.538, 1.442, -0.909); work (0.076)
F8: at (1.770, 2.538, 3.545); moved by (-0.012, 0.005, 0.010); force (-0.300, -0.130, 0.177); work (-0.002)
C9: at (-0.135, 0.149, -0.154); moved by (-0.017, 0.048, 0.034); force (-0.184, -0.800, -1.046); work (0.035)
C10: at (-0.901, 0.710, -1.237); moved by (-0.023, 0.075, -0.016); force (0.269, -3.698, 2.923); work (0.165)
C11: at (-2.007, -0.051, -1.602); moved by (0.032, -0.041, 0.040); force (-0.928, 1.839, -1.825); work (0.089)
C12: at (-2.438, -1.215, -0.997); moved by (0.028, -0.023, 0.050); force (-0.900, 0.124, -1.347); work (0.048)
C13: at (-3.694, -1.898, -1.450); moved by (0.029, -0.015, 0.041); force (-0.759, -0.933, -1.541); work (0.036)
C14: at (-1.680, -1.745, -0.019); moved by (0.013, -0.024, -0.010); force (2.061, 0.018, 1.696); work (-0.005)
C15: at (-0.504, -1.124, 0.431); moved by (0.034, -0.039, 0.013); force (-2.347, 3.396, -3.702); work (0.130)
H16: at (1.796, -1.472, -0.965); moved by (-0.002, 0.003, 0.029); force (-0.193, -0.258, -1.035); work (0.015)
H17: at (3.004, -0.237, -1.311); moved by (0.046, -0.057, 0.047); force (1.974, 3.912, -4.270); work (0.166)
H18: at (3.391, -1.483, -0.255); moved by (-0.025, 0.019, 0.004); force (0.385, -0.410, -0.325); work (0.009)
H19: at (2.171, 2.316, -0.113); moved by (-0.010, 0.012, 0.121); force (0.600, 0.616, 0.171); work (-0.011)
H20: at (0.412, 0.713, 2.339); moved by (-0.003, 0.023, -0.002); force (0.020, -0.179, -0.279); work (0.002)
H21: at (0.151, 2.258, 1.618); moved by (-0.024, 0.002, 0.060); force (0.183, 0.023, -0.419); work (0.015)
H22: at (2.873, 1.159, 2.570); moved by (0.019, -0.003, 0.003); force (-0.991, -0.073, 0.296); work (0.009)
H23: at (-0.592, 1.565, -1.728); moved by (-0.036, 0.017, -0.030); force (0.446, 1.523, -0.819); work (-0.017)
H24: at (-2.604, 0.351, -2.454); moved by (0.014, -0.066, -0.003); force (0.356, -0.458, 0.705); work (-0.017)
H25: at (-4.494, -1.763, -0.697); moved by (0.004, 0.040, 0.031); force (0.373, -0.262, -0.343); work (0.010)
H26: at (-3.532, -3.061, -1.631); moved by (0.013, -0.119, 0.038); force (-0.398, 2.488, 0.307); work (0.145)
H27: at (-4.078, -1.384, -2.418); moved by (0.031, 0.059, -0.010); force (0.616, -1.141, 1.499); work (0.032)
H28: at (-1.937, -2.658, 0.456); moved by (0.063, -0.012, -0.008); force (-0.394, -0.736, 0.257); work (0.009)
H29: at (-0.015, -1.531, 1.204); moved by (-0.071, -0.014, -0.008); force (2.090, -1.275, 2.540); work (0.075)

Sum of the work: 1.510 eV. Energy above the relaxed shape: 1.488 eV

**C=C[C@H](OC(=O)COC)C(C)=O**

C1: at (1.426, 2.581, 2.287); moved by (0.000, 0.000, 0.000); force (-0.019, 0.042, -0.044); work (0.000)
C2: at (0.795, 2.214, 1.174); moved by (0.000, 0.000, 0.000); force (0.024, 0.008, 0.039); work (0.000)
C3: at (0.381, 0.806, 0.898); moved by (0.000, 0.000, 0.000); force (0.010, -0.060, -0.004); work (0.000)
O4: at (0.857, 0.468, -0.404); moved by (0.000, 0.000, 0.000); force (0.131, -0.073, -0.116); work (0.000)
C5: at (0.601, -0.806, -0.762); moved by (0.000, 0.000, 0.000); force (-0.962, -0.055, 0.273); work (0.000)
O6: at (0.093, -1.614, -0.034); moved by (0.000, 0.000, 0.000); force (0.085, -0.111, 0.372); work (0.000)
C7: at (0.946, -1.060, -2.185); moved by (-0.107, -0.022, 0.005); force (4.986, 1.113, 0.089); work (0.279)
O8: at (0.851, -2.344, -2.627); moved by (0.000, 0.000, 0.000); force (-1.007, -0.447, -0.108); work (0.000)
C9: at (-0.512, -2.621, -2.903); moved by (0.000, 0.000, 0.000); force (-0.164, -0.514, -0.222); work (0.000)
C10: at (-1.152, 0.709, 0.937); moved by (0.000, 0.000, 0.000); force (0.024, 0.011, 0.000); work (0.000)
C11: at (-1.745, 0.435, 2.287); moved by (0.000, 0.000, 0.000); force (-0.007, -0.020, -0.003); work (0.000)
O12: at (-1.804, 0.870, -0.066); moved by (0.000, 0.000, 0.000); force (-0.010, -0.008, 0.003); work (0.000)
H13: at (1.709, 1.855, 3.037); moved by (0.000, 0.000, 0.000); force (0.006, -0.022, 0.019); work (0.000)
H14: at (1.679, 3.615, 2.473); moved by (0.000, 0.000, 0.000); force (-0.006, -0.023, -0.006); work (0.000)
H15: at (0.516, 2.940, 0.420); moved by (0.000, 0.000, 0.000); force (-0.001, 0.001, -0.002); work (0.000)
H16: at (0.801, 0.122, 1.636); moved by (0.000, 0.000, 0.000); force (-0.003, 0.015, 0.000); work (0.000)
H17: at (2.120, -0.828, -2.241); moved by (0.000, 0.000, 0.000); force (-2.267, -0.248, 0.204); work (0.000)
H18: at (0.536, -0.305, -2.820); moved by (0.000, 0.000, 0.000); force (-0.776, 0.417, -0.512); work (0.000)
H19: at (-0.890, -1.944, -3.675); moved by (0.000, 0.000, 0.000); force (0.025, -0.015, 0.013); work (0.000)
H20: at (-1.124, -2.529, -2.007); moved by (0.000, 0.000, 0.000); force (0.004, -0.002, 0.024); work (0.000)
H21: at (-0.554, -3.642, -3.268); moved by (0.000, 0.000, 0.000); force (-0.075, -0.027, -0.017); work (0.000)
H22: at (-1.542, -0.608, 2.538); moved by (0.000, 0.000, 0.000); force (0.000, 0.019, -0.003); work (0.000)
H23: at (-1.277, 1.059, 3.048); moved by (0.000, 0.000, 0.000); force (0.002, -0.001, 0.001); work (0.000)
H24: at (-2.817, 0.604, 2.264); moved by (0.000, 0.000, 0.000); force (0.000, 0.001, -0.002); work (0.000)

Sum of the work: 0.279 eV. Energy above the relaxed shape: 0.300 eV